**Conformers, calculated (isolated molecules, atoms numbered as in the SMILES, hydrogens last, ±0.1 kcal/mol)**

**CO/C=C\[C@@H](C=O)C(F)F**

| conformer | shape | ΔE (kcal/mol) |
| --- | --- | --- |
| 1 | C1-O2-C3-C4 166°; C3-C4-C5-C6 91°; C4-C5-C6-O7 137°; C4-C5-C8-F9 67° | 0.00 |
| 2 | C1-O2-C3-C4 173°; C3-C4-C5-C6 87°; C4-C5-C6-O7 137°; C4-C5-C8-F9 67° | 0.00 |
| 3 | C1-O2-C3-C4 166°; C3-C4-C5-C6 104°; C4-C5-C6-O7 105°; C4-C5-C8-F9 172° | 0.41 |
| 4 | C1-O2-C3-C4 -154°; C3-C4-C5-C6 -37°; C4-C5-C6-O7 146°; C4-C5-C8-F9 63° | 1.02 |
| 5 | C1-O2-C3-C4 -173°; C3-C4-C5-C6 44°; C4-C5-C6-O7 74°; C4-C5-C8-F9 174° | 1.74 |

18
CO/C=C\[C@@H](C=O)C(F)F conformer 1, 0.00 kcal/mol
C -0.8391 0.8818 2.8724
O -0.2101 0.5927 1.6321
C -0.5972 -0.5834 1.0758
C -0.3202 -0.8797 -0.1935
C 0.4281 0.0593 -1.0902
C 1.9230 -0.2088 -1.0280
O 2.6478 -0.2294 -1.9904
C -0.0607 0.0249 -2.5199
F -1.3255 0.5185 -2.5856
F -0.1122 -1.2574 -2.9666
H -0.4075 1.8097 3.2308
H -0.6480 0.0885 3.5962
H -1.9145 1.0061 2.7407
H -1.1277 -1.2684 1.7272
H -0.6109 -1.8460 -0.5751
H 0.2942 1.0797 -0.7167
H 2.3112 -0.3796 -0.0095
H 0.5694 0.5917 -3.1998

18
CO/C=C\[C@@H](C=O)C(F)F conformer 2, 0.00 kcal/mol
C 0.4925 2.2998 2.0567
O 0.0514 1.3228 1.1250
C 1.0539 0.7333 0.4246
C 0.8241 -0.3029 -0.3808
C -0.5491 -0.8695 -0.5821
C -1.2778 -0.1240 -1.6885
O -1.9380 -0.6572 -2.5438
C -0.5378 -2.3551 -0.8550
F -0.1097 -3.0225 0.2494
F 0.3384 -2.6403 -1.8538
H -0.3939 2.6768 2.5548
H 0.9990 3.1189 1.5449
H 1.1633 1.8569 2.7932
H 2.0431 1.1557 0.5559
H 1.6489 -0.7185 -0.9380
H -1.1362 -0.7005 0.3265
H -1.1616 0.9719 -1.6472
H -1.5104 -2.7456 -1.1418

18
CO/C=C\[C@@H](C=O)C(F)F conformer 3, 0.41 kcal/mol
C -0.0098 -0.3089 -3.1217
O -0.2988 -0.0926 -1.7475
C 0.3204 -0.9583 -0.9104
C 0.3865 -0.7463 0.4041
C -0.2022 0.4615 1.0734
C -1.4789 0.0170 1.7617
O -1.5841 -0.1359 2.9530
C 0.7503 1.0850 2.0673
F 0.2336 2.2602 2.5072
F 1.9308 1.3732 1.4601
H -0.6058 0.4044 -3.6803
H -0.2828 -1.3226 -3.4181
H 1.0477 -0.1398 -3.3250
H 0.7499 -1.8418 -1.3689
H 0.8549 -1.5019 1.0187
H -0.4505 1.2076 0.3166
H -2.3115 -0.2177 1.0775
H 0.9502 0.4569 2.9323

18
CO/C=C\[C@@H](C=O)C(F)F conformer 4, 1.02 kcal/mol
C 1.6233 1.9448 -0.9703
O 1.1457 0.6449 -0.6565
C 0.0564 0.2669 -1.3667
C -0.8131 -0.6270 -0.8961
C -0.7286 -1.2179 0.4816
C 0.6919 -1.4780 0.9521
O 1.0446 -1.3641 2.0989
C -1.4941 -0.4096 1.5120
F -2.8197 -0.4215 1.1989
F -1.0951 0.8844 1.4963
H 2.5364 2.0856 -0.4030
H 1.8384 2.0269 -2.0374
H 0.8923 2.7003 -0.6830
H -0.0480 0.7084 -2.3523
H -1.6355 -0.9113 -1.5334
H -1.2019 -2.2057 0.4648
H 1.3799 -1.8375 0.1711
H -1.3727 -0.7895 2.5227

**CCO[C@@]1(C[C@@H]2[C@@H](Br)CCO[C@@H]2O)SCN[C@H]2CCNC[C@H]21**

| conformer | shape | ΔE (kcal/mol) |
| --- | --- | --- |
| 1 | C1-C2-O3-C4 164°; C2-O3-C4-C5 -72°; O3-C4-C5-C6 156°; C4-C5-C6-C7 -174°; O11-C12-O13-H37 56° | 0.00 |
| 2 | C1-C2-O3-C4 -172°; C2-O3-C4-C5 -58°; O3-C4-C5-C6 -68°; C4-C5-C6-C7 -166°; O11-C12-O13-H37 54° | 3.54 |
| 3 | C1-C2-O3-C4 172°; C2-O3-C4-C5 -66°; O3-C4-C5-C6 -66°; C4-C5-C6-C7 -165°; O11-C12-O13-H37 61° | 3.92 |
| 4 | C1-C2-O3-C4 -162°; C2-O3-C4-C5 -59°; O3-C4-C5-C6 -178°; C4-C5-C6-C7 -146°; O11-C12-O13-H37 59° | 4.53 |
| 5 | C1-C2-O3-C4 -170°; C2-O3-C4-C5 -61°; O3-C4-C5-C6 89°; C4-C5-C6-C7 -156°; O11-C12-O13-H37 59°; hydrogen bond N16-H···O3 2.23 Å | 5.71 |

**CCO[C@@]1(C[C@@H]2[C@H](Br)CCO[C@@H]2O)SCN[C@@H]2CCNC[C@@H]21**

| conformer | shape | ΔE (kcal/mol) |
| --- | --- | --- |
| 1 | C1-C2-O3-C4 -176°; C2-O3-C4-C5 -62°; O3-C4-C5-C6 -72°; C4-C5-C6-C7 -170°; O11-C12-O13-H37 -75°; O3 on C4 axial; C5 on C4 equatorial; C18 on C17 equatorial; C21 on C22 axial; C5 on C6 axial; Br8 on C7 equatorial; O13 on C12 equatorial; N16 on C17 axial; C4 on C22 equatorial; hydrogen bond O13-H···O3 1.73 Å | 0.00 |
| 2 | C1-C2-O3-C4 -163°; C2-O3-C4-C5 69°; O3-C4-C5-C6 25°; C4-C5-C6-C7 -157°; O11-C12-O13-H37 -76°; O3 on C4 axial; C5 on C4 equatorial; C18 on C17 equatorial; C21 on C22 axial; C5 on C6 axial; Br8 on C7 equatorial; O13 on C12 equatorial; N16 on C17 axial; C4 on C22 equatorial | 6.67 |
| 3 | C1-C2-O3-C4 111°; C2-O3-C4-C5 59°; O3-C4-C5-C6 28°; C4-C5-C6-C7 -157°; O11-C12-O13-H37 -77°; O3 on C4 axial; C5 on C4 equatorial; C18 on C17 equatorial; C21 on C22 axial; C5 on C6 axial; Br8 on C7 equatorial; O13 on C12 equatorial; N16 on C17 axial; C4 on C22 equatorial | 9.13 |
| 4 | C1-C2-O3-C4 -166°; C2-O3-C4-C5 -55°; O3-C4-C5-C6 -53°; C4-C5-C6-C7 -90°; O11-C12-O13-H37 -87° | 11.55 |
| 5 | C1-C2-O3-C4 166°; C2-O3-C4-C5 178°; O3-C4-C5-C6 53°; C4-C5-C6-C7 -83°; O11-C12-O13-H37 -87° | 13.53 |

**CCO[C@@]1(C[C@@H]2[C@H](O)OCC[C@@H]2Br)SCN[C@H]2CCNC[C@H]21**

| conformer | shape | ΔE (kcal/mol) |
| --- | --- | --- |
| 1 | C1-C2-O3-C4 -170°; C2-O3-C4-C5 -53°; O3-C4-C5-C6 -150°; C4-C5-C6-C7 -72°; C6-C7-O8-H32 -67° | 0.00 |
| 2 | C1-C2-O3-C4 -167°; C2-O3-C4-C5 -144°; O3-C4-C5-C6 -30°; C4-C5-C6-C7 -57°; C6-C7-O8-H32 -9°; O3 on C4 equatorial; C5 on C4 axial; C18 on C17 equatorial; C21 on C22 axial; C5 on C6 axial; O8 on C7 equatorial; Br13 on C12 equatorial; N16 on C17 axial; C4 on C22 equatorial; hydrogen bond O8-H···O3 1.77 Å | 1.43 |
| 3 | C1-C2-O3-C4 179°; C2-O3-C4-C5 61°; O3-C4-C5-C6 68°; C4-C5-C6-C7 -69°; C6-C7-O8-H32 -47°; hydrogen bond O8-H···O3 1.74 Å | 4.34 |
| 4 | C1-C2-O3-C4 -165°; C2-O3-C4-C5 -52°; O3-C4-C5-C6 -161°; C4-C5-C6-C7 -73°; C6-C7-O8-H32 173° | 5.56 |

**CCO[C@@]1(C[C@H]2[C@@H](Br)CCO[C@@H]2O)SCN[C@H]2CCNC[C@@H]21**

| conformer | shape | ΔE (kcal/mol) |
| --- | --- | --- |
| 1 | C1-C2-O3-C4 168°; C2-O3-C4-C5 175°; O3-C4-C5-C6 53°; C4-C5-C6-C7 121°; O11-C12-O13-H37 -99°; O3 on C4 equatorial; C5 on C4 axial; C18 on C17 equatorial; C21 on C22 equatorial; C5 on C6 equatorial; Br8 on C7 axial; O13 on C12 equatorial; N16 on C17 equatorial; C4 on C22 equatorial; hydrogen bond O13-H···O3 1.97 Å | 0.00 |
| 2 | C1-C2-O3-C4 165°; C2-O3-C4-C5 175°; O3-C4-C5-C6 52°; C4-C5-C6-C7 120°; O11-C12-O13-H37 -99°; O3 on C4 equatorial; C5 on C4 axial; C18 on C17 equatorial; C21 on C22 equatorial; C5 on C6 equatorial; Br8 on C7 axial; O13 on C12 equatorial; N16 on C17 equatorial; C4 on C22 equatorial; hydrogen bond O13-H···O3 1.97 Å | 2.88 |
| 3 | C1-C2-O3-C4 175°; C2-O3-C4-C5 -166°; O3-C4-C5-C6 58°; C4-C5-C6-C7 121°; O11-C12-O13-H37 -103°; hydrogen bond O13-H···O3 1.92 Å | 9.48 |
| 4 | C1-C2-O3-C4 179°; C2-O3-C4-C5 -66°; O3-C4-C5-C6 -55°; C4-C5-C6-C7 82°; O11-C12-O13-H37 53° | 12.73 |
| 5 | C1-C2-O3-C4 174°; C2-O3-C4-C5 -69°; O3-C4-C5-C6 -58°; C4-C5-C6-C7 76°; O11-C12-O13-H37 60°; hydrogen bond N16-H···O3 2.29 Å | 14.28 |

**C[C@@H](c1ncncc1C(=O)Nc1ccccc1)[C@H]1CCCNC1**

| conformer | shape | ΔE (kcal/mol) |
| --- | --- | --- |
| 1 | C1-C2-C3-N4 56°; C7-C8-C9-O10 -130°; C8-C9-N11-C12 174°; C9-N11-C12-C13 -168°; C1-C2-C18-C19 79°; C2 on C18 axial | 0.00 |
| 2 | C1-C2-C3-N4 58°; C7-C8-C9-O10 -128°; C8-C9-N11-C12 173°; C9-N11-C12-C13 22°; C1-C2-C18-C19 74°; C2 on C18 axial | 0.00 |
| 3 | C1-C2-C3-N4 66°; C7-C8-C9-O10 130°; C8-C9-N11-C12 177°; C9-N11-C12-C13 -13°; C1-C2-C18-C19 58°; C2 on C18 axial; hydrogen bond N22-H···O10 2.15 Å | 0.48 |
| 4 | C1-C2-C3-N4 -144°; C7-C8-C9-O10 64°; C8-C9-N11-C12 -178°; C9-N11-C12-C13 -161°; C1-C2-C18-C19 177°; C2 on C18 axial; hydrogen bond N11-H···N22 1.92 Å | 1.32 |
| 5 | C1-C2-C3-N4 68°; C7-C8-C9-O10 51°; C8-C9-N11-C12 -178°; C9-N11-C12-C13 5°; C1-C2-C18-C19 58°; C2 on C18 equatorial | 1.66 |